Calculated conformers (isolated molecules, atoms numbered as in the SMILES, hydrogens last, from a machine-learned potential, ±0.1 kcal/mol)

CP(C)c1cnc(O)c(NS(=O)(=O)C2CCCC2)c1

conformer	shape	ΔE (kcal/mol)
1	C1-P2-C4-C5 -130°; N6-C7-O8-H27 -1°; C7-C9-N10-S11 133°; C9-N10-S11-O12 58°; N10-S11-C14-C15 -57°	0.00
2	C1-P2-C4-C5 -132°; N6-C7-O8-H27 1°; C7-C9-N10-S11 -118°; C9-N10-S11-O12 -50°; N10-S11-C14-C15 172°	1.03
3	C1-P2-C4-C5 -13°; N6-C7-O8-H27 1°; C7-C9-N10-S11 -135°; C9-N10-S11-O12 171°; N10-S11-C14-C15 57°	1.08
4	C1-P2-C4-C5 -12°; N6-C7-O8-H27 1°; C7-C9-N10-S11 -130°; C9-N10-S11-O12 -47°; N10-S11-C14-C15 -63°	2.01
5	C1-P2-C4-C5 47°; N6-C7-O8-H27 -1°; C7-C9-N10-S11 143°; C9-N10-S11-O12 170°; N10-S11-C14-C15 -54°	2.67

CP(C)c1cnc([N+](=O)[O-])c(F)c1

conformer	shape	ΔE (kcal/mol)
1	C1-P2-C4-C5 -116°; N6-C7-N8-O9 131°	0.00
2	C1-P2-C4-C5 129°; N6-C7-N8-O9 -55°	0.14
3	C1-P2-C4-C5 -52°; N6-C7-N8-O9 -52°	0.28

CP(C)c1cnc2c(CCc3cc[nH]n3)cnnc2c1

conformer	shape	ΔE (kcal/mol)
1	C1-P2-C4-C5 72°; C7-C8-C9-C10 -77°; C8-C9-C10-C11 -58°; C9-C10-C11-C12 113°	0.00
2	C1-P2-C4-C5 -175°; C7-C8-C9-C10 77°; C8-C9-C10-C11 57°; C9-C10-C11-C12 -119°	0.01
3	C1-P2-C4-C5 72°; C7-C8-C9-C10 -77°; C8-C9-C10-C11 -57°; C9-C10-C11-C12 -73°	0.23
4	C1-P2-C4-C5 146°; C7-C8-C9-C10 76°; C8-C9-C10-C11 58°; C9-C10-C11-C12 -113°	0.69